# Geometry (computed, isolated molecules, Å, at the energy minimum)

## C#CCOCc1ccccc1, C10H10O

21
C#CCOCc1ccccc1 C10H10O
C 0.65 1.71 -1.79
H 1.10 2.69 -1.89
C -0.51 -0.80 -1.52
H 1.49 -0.74 1.24
H 1.72 1.23 0.01
H -1.90 -1.27 2.37
C 0.82 -1.27 0.56
H -1.43 -0.04 1.19
O -0.30 -1.78 1.27
H -0.57 1.92 -3.54
C 1.00 0.89 -0.73
H 0.89 1.04 4.54
C -0.88 0.02 -2.58
H 1.34 -2.16 0.19
C -0.29 1.28 -2.72
H -1.61 -0.31 -3.29
C 0.43 -0.37 -0.58
C 0.34 0.53 3.79
C -1.05 -0.77 1.92
C -0.29 -0.06 2.95
H -0.97 -1.77 -1.40

Rotational constants (GHz): 2.239, 0.681, 0.598

## FC(F)(F)[C@H]1CCSCO1, C5H7F3OS

17
FC(F)(F)[C@H]1CCSCO1 C5H7F3OS
C 0.42 0.41 0.36
H -1.10 -1.89 0.68
F 2.09 1.99 0.87
H -1.46 0.89 -0.55
H -1.56 0.50 1.17
C -1.43 -1.22 -0.11
C 1.01 -1.23 -1.19
S -0.65 -1.72 -1.67
C 0.78 1.83 0.74
H -2.50 -1.34 -0.25
C -1.09 0.23 0.23
H 1.35 -1.85 -0.35
F 0.21 2.15 1.92
F 0.35 2.72 -0.16
H 0.80 -0.22 1.18
H 1.66 -1.38 -2.04
O 1.11 0.13 -0.83

Rotational constants (GHz): 2.454, 0.707, 0.628

## O=C(O)[C@H]1COCO1, C4H6O4

14
O=C(O)[C@H]1COCO1 C4H6O4
C -0.81 -1.56 -0.28
H -0.68 1.79 -0.94
O -0.16 1.26 0.99
C 1.18 0.99 0.71
O 1.19 -0.20 -0.07
C -0.09 -0.29 -0.70
H 0.72 -1.91 0.70
H 0.03 -0.31 -1.79
H 1.63 1.80 0.13
C -0.82 0.97 -0.23
O -0.12 -2.36 0.53
H -1.87 0.81 -0.04
H 1.72 0.82 1.64
O -1.92 -1.81 -0.67

Rotational constants (GHz): 4.037, 1.731, 1.435

## CC(=O)OC/C=C/F, C5H7FO2

15
CC(=O)OC/C=C/F C5H7FO2
H -2.81 -1.16 0.95
H 1.20 -1.97 -0.59
C 0.83 -0.95 -0.58
H 1.56 1.56 -1.41
C 1.82 -0.01 0.02
O -1.14 0.79 -0.88
H -2.09 0.11 1.93
C -1.27 -0.04 -0.02
H -3.20 0.55 0.62
H 0.56 -0.64 -1.59
O -0.37 -1.01 0.22
F 2.94 2.03 -0.01
C -2.43 -0.14 0.93
C 2.05 1.17 -0.53
H 2.34 -0.30 0.93

Rotational constants (GHz): 4.116, 1.054, 0.955

## CC(C)[C@H](Br)NC(=O)c1ccccc1, C11H14BrNO

28
CC(C)[C@H](Br)NC(=O)c1ccccc1 C11H14BrNO
C -1.26 -2.79 -1.29
N 0.47 -0.55 -0.22
C 1.02 3.06 -0.44
H -1.84 3.08 2.16
H 1.19 5.16 -0.05
H -0.64 5.18 1.61
C 0.80 0.64 -0.83
C -1.03 3.08 1.44
H -1.79 -1.88 -1.00
C -0.67 1.89 0.82
H -1.92 -3.64 -1.13
C 0.94 -1.78 -0.74
H -1.03 -2.72 -2.35
H 1.13 -1.65 -1.80
O 1.38 0.67 -1.90
C -0.36 4.25 1.13
C 0.67 4.24 0.19
H -0.89 -4.03 1.17
C -0.32 -3.12 1.02
H 0.24 -0.52 0.76
C 0.01 -2.95 -0.46
C 0.37 1.87 -0.12
H -1.22 0.98 1.05
H 0.54 -3.84 -0.80
Br 2.76 -2.19 -0.03
H 1.81 3.03 -1.18
H 0.58 -3.18 1.62
H -0.93 -2.29 1.38

Rotational constants (GHz): 0.873, 0.267, 0.236

## CCO[C@H]1C[C@H](C(=O)C[C@@]2(S)NCC[C@H]2S(N)(=O)=O)CCCS1, C14H26N2O4S3

49
CCO[C@H]1C[C@H](C(=O)C[C@@]2(S)NCC[C@H]2S(N)(=O)=O)CCCS1 C14H26N2O4S3
H 3.11 -2.26 0.86
H 0.26 -1.48 -2.08
H 2.25 -0.44 -2.47
H 6.83 -0.64 -0.09
N -2.47 1.83 -1.13
C -3.57 2.75 -0.91
C -4.54 1.88 -0.12
H -6.40 -0.75 0.98
N -5.67 -0.41 1.58
C 2.18 -0.86 -1.47
C 0.51 -2.37 -0.20
H -1.98 -0.77 -0.71
H 5.07 0.91 0.77
C 0.96 -2.29 1.26
H 0.88 -3.29 1.68
H 4.99 1.70 -0.82
H 0.27 -1.66 1.84
H -3.28 3.63 -0.32
H -3.99 3.08 -1.86
C -0.07 0.10 -0.81
O 0.31 1.18 -1.22
O -4.38 -1.21 -0.38
H 6.74 0.12 -1.68
S 2.48 0.02 1.20
C 2.36 -1.76 1.48
C 0.72 -1.16 -1.13
H -5.25 2.44 0.47
H 1.06 -3.20 -0.67
C 6.62 0.29 -0.61
H 2.73 -1.81 -1.49
H 2.77 1.12 -0.82
H -1.21 -0.60 0.85
C -3.60 1.03 0.76
O 4.31 -0.24 -0.77
C -1.39 -0.09 -0.10
H 2.66 -1.91 2.52
H -5.71 -0.80 2.51
H -5.07 1.23 -0.81
H -0.16 2.36 0.68
S -4.18 -0.65 0.92
H -1.64 2.25 -1.53
C 5.21 0.76 -0.31
S -1.30 2.27 1.37
O -3.37 -1.31 1.89
H -3.60 1.38 1.79
C 2.96 0.08 -0.55
H 7.34 1.04 -0.29
C -2.18 1.19 0.13
H -0.54 -2.66 -0.22

Rotational constants (GHz): 0.443, 0.109, 0.100